Calculated conformers (isolated molecules, atoms numbered as in the SMILES, hydrogens last, from a machine-learned potential, ±0.4 kJ/mol):

C[C@H](CS)OC(=O)Cc1ccc(Cl)cc1

conformer: shape | energy above the lowest (kJ/mol)
- 1: C1-C2-C3-S4 176°; C2-C3-S4-H22 63°; C1-C2-O5-C6 -92°; C2-O5-C6-O7 7°; O5-C6-C8-C9 63° | 0.00
- 2: C1-C2-C3-S4 177°; C2-C3-S4-H22 63°; C1-C2-O5-C6 -79°; C2-O5-C6-O7 -1°; O5-C6-C8-C9 -72° | 4.85
- 3: C1-C2-C3-S4 68°; C2-C3-S4-H22 71°; C1-C2-O5-C6 -155°; C2-O5-C6-O7 -2°; O5-C6-C8-C9 -78° | 5.41
- 4: C1-C2-C3-S4 -59°; C2-C3-S4-H22 -64°; C1-C2-O5-C6 -153°; C2-O5-C6-O7 -4°; O5-C6-C8-C9 -77° | 6.77
- 5: C1-C2-C3-S4 68°; C2-C3-S4-H22 68°; C1-C2-O5-C6 -80°; C2-O5-C6-O7 -4°; O5-C6-C8-C9 -83° | 7.19

C[C@H](C[N+](=O)[O-])OC(=O)CBr

- 1: C1-C2-C3-N4 -180°; C2-C3-N4-O5 -48°; C1-C2-O7-C8 -82°; C2-O7-C8-O9 -2°; O7-C8-C10-Br11 -80° | 0.00
- 2: C1-C2-C3-N4 -65°; C2-C3-N4-O5 89°; C1-C2-O7-C8 -163°; C2-O7-C8-O9 1°; O7-C8-C10-Br11 -78° | 1.16
- 3: C1-C2-C3-N4 -66°; C2-C3-N4-O5 -88°; C1-C2-O7-C8 -166°; C2-O7-C8-O9 7°; O7-C8-C10-Br11 -167° | 3.42
- 4: C1-C2-C3-N4 59°; C2-C3-N4-O5 57°; C1-C2-O7-C8 -156°; C2-O7-C8-O9 -6°; O7-C8-C10-Br11 -76° | 5.37
- 5: C1-C2-C3-N4 -53°; C2-C3-N4-O5 -93°; C1-C2-O7-C8 -83°; C2-O7-C8-O9 3°; O7-C8-C10-Br11 82° | 7.58

C[C@H](C[N+](=O)[O-])OC(=O)CF

- 1: C1-C2-C3-N4 -65°; C2-C3-N4-O5 -89°; C1-C2-O7-C8 -165°; C2-O7-C8-O9 6°; O7-C8-C10-F11 -174° | 0.00
- 2: C1-C2-C3-N4 -66°; C2-C3-N4-O5 -90°; C1-C2-O7-C8 -165°; C2-O7-C8-O9 3°; O7-C8-C10-F11 -15° | 2.32
- 3: C1-C2-C3-N4 59°; C2-C3-N4-O5 56°; C1-C2-O7-C8 -159°; C2-O7-C8-O9 -1°; O7-C8-C10-F11 5° | 4.66
- 4: C1-C2-C3-N4 63°; C2-C3-N4-O5 -117°; C1-C2-O7-C8 -81°; C2-O7-C8-O9 0°; O7-C8-C10-F11 3° | 4.81
- 5: C1-C2-C3-N4 -59°; C2-C3-N4-O5 -99°; C1-C2-O7-C8 -84°; C2-O7-C8-O9 -1°; O7-C8-C10-F11 180° | 6.18

C[C@H](C[N+](=O)[O-])OC(=O)C[S@](C)=O

- 1: C1-C2-C3-N4 61°; C2-C3-N4-O5 -117°; C1-C2-O7-C8 -159°; C2-O7-C8-O9 8°; O7-C8-C10-S11 96° | 0.00
- 2: C1-C2-C3-N4 145°; C2-C3-N4-O5 -52°; C1-C2-O7-C8 -170°; C2-O7-C8-O9 10°; O7-C8-C10-S11 89° | 2.47
- 3: C1-C2-C3-N4 -70°; C2-C3-N4-O5 -92°; C1-C2-O7-C8 -165°; C2-O7-C8-O9 3°; O7-C8-C10-S11 159° | 6.58
- 4: C1-C2-C3-N4 -64°; C2-C3-N4-O5 -92°; C1-C2-O7-C8 -158°; C2-O7-C8-O9 -2°; O7-C8-C10-S11 -68° | 7.40

C[C@H](C[N+](=O)[O-])OC(=O)C[S@@](C)=O

- 1: C1-C2-C3-N4 179°; C2-C3-N4-O5 -49°; C1-C2-O7-C8 -81°; C2-O7-C8-O9 -5°; O7-C8-C10-S11 -97° | 0.00
- 2: C1-C2-C3-N4 -63°; C2-C3-N4-O5 88°; C1-C2-O7-C8 -159°; C2-O7-C8-O9 -3°; O7-C8-C10-S11 -96° | 2.80
- 3: C1-C2-C3-N4 59°; C2-C3-N4-O5 -121°; C1-C2-O7-C8 -154°; C2-O7-C8-O9 -9°; O7-C8-C10-S11 -93° | 6.31
- 4: C1-C2-C3-N4 -66°; C2-C3-N4-O5 -90°; C1-C2-O7-C8 -164°; C2-O7-C8-O9 2°; O7-C8-C10-S11 -48° | 7.66